## Enthalpies of isomers of C10H17NO2, calculated (isolated molecules, 298.15 K, machine-learned potential, ±0.01 eV)

isomer	enthalpy above the lowest of these (eV)
C=C[C@H](CN)C[C@H](C=C)OC(C)=O	0.000
C=C[C@H](CN)C[C@@H](C=C)OC(C)=O	0.002